Computed bond lengths and angles of CC(C)(C)O/N=C/c1cc(CN)ccn1 (gas phase, atoms numbered as in the SMILES, hydrogens last):

| bond | length (Å) |
| --- | --- |
| C1-C2 | 1.516 |
| C2-C3 | 1.519 |
| C2-C4 | 1.519 |
| C2-O5 | 1.448 |
| O5-N6 | 1.384 |
| N6=C7 | 1.278 |
| C7-C8 | 1.466 |
| C8:C9 | 1.397 |
| C9:C10 | 1.386 |
| C10-C11 | 1.506 |
| C11-N12 | 1.459 |
| C10:C13 | 1.395 |
| C13:C14 | 1.387 |
| C14:N15 | 1.336 |
| N15:C8 | 1.338 |

| angle | value (degrees) |
| --- | --- |
| C1-C2-C3 | 111.2 |
| C1-C2-C4 | 111.1 |
| C1-C2-O5 | 102.9 |
| C3-C2-C4 | 111.6 |
| C3-C2-O5 | 109.9 |
| C4-C2-O5 | 109.8 |
| C2-O5-N6 | 110.9 |
| O5-N6-C7 | 110.8 |
| N6-C7-C8 | 120.3 |
| C7-C8-C9 | 122.2 |
| C7-C8-N15 | 114.7 |
| C9-C8-N15 | 123.1 |
| C8-C9-C10 | 119.3 |
| C9-C10-C11 | 120.8 |